Enthalpies of isomers, computed (isolated molecules, 298.15 K):

C7H8F5N (±1 kJ/mol):

isomer                          relative enthalpy (kJ/mol)
C=C[C@@H](N/C=C/C(F)(F)F)C(F)F  0
C=C[C@@H](N/C=C\C(F)(F)F)C(F)F  3

C6H4N2O4S (±2 kJ/mol):

isomer                                relative enthalpy (kJ/mol)
O=S(=O)(c1ccoc1)c1nnco1               0
O=CC1(C=O)c2nonc2O[C@@H]1S            135
O=C(c1cc([N+](=O)[O-])ns1)[C@@H]1CO1  166